Calculated conformers (isolated molecules, atoms numbered as in the SMILES, hydrogens last, ±0.1 kcal/mol):

**CN(C(=O)O)[C@H]1O[C@H]2CNC[C@@H]2[C@H]1NN**

conformer: shape | relative energy (kcal/mol)
1: C1-N2-C3-O4 -164°; N2-C3-O5-H19 179°; C1-N2-C6-O7 -44°; C12-C13-N14-N15 -67°; C13-N14-N15-H30 156° | 0.00
2: C1-N2-C3-O4 -163°; N2-C3-O5-H19 -180°; C1-N2-C6-O7 -46°; C12-C13-N14-N15 -71°; C13-N14-N15-H30 -34° | 0.58
3: C1-N2-C3-O4 -169°; N2-C3-O5-H19 179°; C1-N2-C6-O7 -49°; C12-C13-N14-N15 -162°; C13-N14-N15-H30 -170°; hydrogen bond N15-H···O4 2.14 Å | 2.27
4: C1-N2-C3-O4 -177°; N2-C3-O5-H19 178°; C1-N2-C6-O7 96°; C12-C13-N14-N15 -70°; C13-N14-N15-H30 87°; hydrogen bond N14-H···O4 2.11 Å | 2.45

**OCCc1ccc(O[C@H]2CCc3cnncc3C2)cc1**

1: H21-O1-C2-C3 58°; O1-C2-C3-C4 -62°; C2-C3-C4-C5 -80°; C6-C7-O8-C9 175°; C7-O8-C9-C10 165° | 0.00
2: H21-O1-C2-C3 58°; O1-C2-C3-C4 -62°; C2-C3-C4-C5 -81°; C6-C7-O8-C9 178°; C7-O8-C9-C10 163° | 0.54
3: H21-O1-C2-C3 -179°; O1-C2-C3-C4 -180°; C2-C3-C4-C5 -84°; C6-C7-O8-C9 -170°; C7-O8-C9-C10 72° | 1.18
4: H21-O1-C2-C3 -66°; O1-C2-C3-C4 -178°; C2-C3-C4-C5 86°; C6-C7-O8-C9 -11°; C7-O8-C9-C10 168° | 1.30
5: H21-O1-C2-C3 -61°; O1-C2-C3-C4 62°; C2-C3-C4-C5 -91°; C6-C7-O8-C9 -126°; C7-O8-C9-C10 71° | 1.46